## Calculated tautomeric equilibria (gas phase, 298.15 K, ±0.4 kcal/mol)

tautomer A: tautomer B | ΔH (A to B) (kcal/mol) | ΔG (A to B) (kcal/mol)
COc1nccc(N)n1: COc1nc(=N)cc[nH]1 | 15.2 | 14.9
COc1nccc(N)n1: COc1nccc(=N)[nH]1 | 11.2 | 11.1